# Conformers, calculated (gas phase, atoms numbered as in the SMILES, hydrogens last, machine-learned potential, ±0.4 kJ/mol)

## C[C@@](NO)(c1nc(O)n[nH]1)[C@@H]1COC[C@H]2CCC[C@H]2C1

| conformer | shape | relative energy (kJ/mol) |
| --- | --- | --- |
| 1 | C1-C2-N3-O4 164°; C2-N3-O4-H25 90°; C1-C2-C5-N6 53°; N6-C7-O8-H26 -180°; C1-C2-C11-C12 -177°; hydrogen bond O4-H···O13 1.87 Å; hydrogen bond N10-H···O4 2.06 Å | 0.00 |
| 2 | C1-C2-N3-O4 66°; C2-N3-O4-H25 -127°; C1-C2-C5-N6 179°; N6-C7-O8-H26 180°; C1-C2-C11-C12 63° | 6.71 |
| 3 | C1-C2-N3-O4 175°; C2-N3-O4-H25 119°; C1-C2-C5-N6 15°; N6-C7-O8-H26 180°; C1-C2-C11-C12 61°; hydrogen bond N10-H···O4 2.15 Å | 8.76 |
| 4 | C1-C2-N3-O4 68°; C2-N3-O4-H25 -123°; C1-C2-C5-N6 78°; N6-C7-O8-H26 -1°; C1-C2-C11-C12 -178°; hydrogen bond N10-H···O4 2.06 Å | 9.78 |
| 5 | C1-C2-N3-O4 -59°; C2-N3-O4-H25 -123°; C1-C2-C5-N6 36°; N6-C7-O8-H26 0°; C1-C2-C11-C12 -52° | 9.94 |

## C[C@@](NO)(c1nc(O)n[nH]1)[C@H]1COC[C@@H]2CCC[C@@H]2C1

| conformer | shape | relative energy (kJ/mol) |
| --- | --- | --- |
| 1 | C1-C2-N3-O4 174°; C2-N3-O4-H25 117°; C1-C2-C5-N6 24°; N6-C7-O8-H26 180°; C1-C2-C11-C12 -72°; hydrogen bond N10-H···O4 2.10 Å | 0.00 |
| 2 | C1-C2-N3-O4 173°; C2-N3-O4-H25 122°; C1-C2-C5-N6 23°; N6-C7-O8-H26 -180°; C1-C2-C11-C12 -73°; hydrogen bond N10-H···O4 2.11 Å | 3.03 |
| 3 | C1-C2-N3-O4 -54°; C2-N3-O4-H25 -93°; C1-C2-C5-N6 45°; N6-C7-O8-H26 0°; C1-C2-C11-C12 60°; hydrogen bond O4-H···O13 1.93 Å | 9.43 |
| 4 | C1-C2-N3-O4 -55°; C2-N3-O4-H25 123°; C1-C2-C5-N6 77°; N6-C7-O8-H26 0°; C1-C2-C11-C12 47° | 10.11 |
| 5 | C1-C2-N3-O4 176°; C2-N3-O4-H25 121°; C1-C2-C5-N6 18°; N6-C7-O8-H26 -180°; C1-C2-C11-C12 -63°; hydrogen bond N10-H···O4 2.14 Å | 13.70 |